Calculated geometry and vibrations of COC(=O)/C=N/CC(F)F, C5H7F2NO2 (gas phase, Å, at the energy minimum)

Harmonic vibrations (cm^-1): 32, 54, 77, 96, 158, 163, 217, 270, 317, 334, 433, 479, 544, 601, 723, 754, 886, 914, 988, 1069, 1076, 1122, 1137, 1161, 1186, 1222, 1256, 1327, 1350, 1370, 1404, 1448, 1483, 1484, 1498, 1507, 1712, 1783, 3021, 3068, 3077, 3103, 3123, 3151, 3186
Zero-point energy: 331 kJ/mol
Entropy at 298.15 K (vibrations below 60 cm^-1 counted as 60): 430.9 J/(mol K)
Rotational constants (GHz): 3.589, 0.487, 0.475

17
C5H7F2NO2
O -0.763 -1.806 0.516
O -1.876 -1.541 -1.422
C -1.030 -1.196 -0.633
H 1.152 2.020 -1.385
H -1.241 -3.341 1.726
C 1.480 1.554 -0.450
H 2.530 1.273 -0.536
F 0.106 3.055 0.716
H -1.481 -3.683 -0.012
C 1.373 2.574 0.656
H -0.396 0.502 -1.837
F 2.189 3.622 0.374
N 0.721 0.379 -0.081
C -1.591 -2.946 0.780
C -0.172 0.001 -0.894
H -2.633 -2.645 0.847
H 1.633 2.178 1.635